Conformers of C[C@@H]1CCC(=O)[C@H](CN)C1 (computed, isolated molecules, atoms numbered as in the SMILES, hydrogens last, machine-learned potential, ±0.004 eV):

conformer,shape,energy above the lowest (eV)
1,C5-C7-C8-N9 66°; C7-C8-N9-H22 170°,0.000
2,C5-C7-C8-N9 -65°; C7-C8-N9-H22 -168°,0.013
3,C5-C7-C8-N9 65°; C7-C8-N9-H22 59°,0.033
4,C5-C7-C8-N9 -64°; C7-C8-N9-H22 59°,0.053
5,C5-C7-C8-N9 173°; C7-C8-N9-H22 -169°,0.071